**Computed reaction enthalpies from bond strengths (gas phase, 298.15 K, bond dissociation enthalpies in kcal/mol, ±0.6 kcal/mol)**

CC(=O)Oc1cccc(NC(=O)CO)c1 + [H][H] (hydrogen) -> CC(=O)Oc1cccc(NC=O)c1 + CO (methanol); broken C-C in CC(=O)Oc1cccc(NC(=O)CO)c1 85.6, H-H in [H][H] (hydrogen) 104.1; formed C-H in CC(=O)Oc1cccc(NC=O)c1 94.0, C-H in CO (methanol) 96.0; ΔH 189.7 - 190.0 = -0.3 kcal/mol

CC(=O)c1cccc(NC(=O)CC(=O)O)c1 + C (methane) -> CC(=O)c1cccc(C)c1 + NC(=O)CC(=O)O; broken C-N in CC(=O)c1cccc(NC(=O)CC(=O)O)c1 113.4, C-H in C (methane) 104.7; formed C-C in CC(=O)c1cccc(C)c1 103.4, N-H in NC(=O)CC(=O)O 114.6; ΔH 218.1 - 218.0 = 0.1 kcal/mol